# Computed bonds broken and formed (isolated molecules, 298.15 K, bond dissociation enthalpies in kJ/mol, ±2 kJ/mol)

Clc1ccccc1Br + C -> CCl + Brc1ccccc1; broken Cl-C in Clc1ccccc1Br 402, C-H in C 438; formed Cl-C in CCl 350, C-H in Brc1ccccc1 477; ΔH 840 - 827 = 13 kJ/mol